Calculated deprotonation enthalpies of CSCC=CCS(C)(=O)=O (isolated molecules, 298.15 K, ±2 kJ/mol)

ion formed: atom | deprotonation enthalpy (kJ/mol)
CSCC=C[CH-]S(C)(=O)=O: C | 1463.6
[CH2-]S(=O)(=O)CC=CCSC: C | 1513.6